Isomers, computed (isolated molecules, 298.15 K):

C11H24BN3O4 (±0.3 kcal/mol):

isomer: ΔH relative to the lowest isomer listed (kcal/mol)
NN[C@H]1CO[C@@](CC2CCCCC2)(NO)[C@H]1B(O)O: 0.0
NN[C@H]1CO[C@@](CC2CCCCC2)(NO)[C@@H]1B(O)O: 3.4
NN[C@H]1CO[C@](CC2CCCCC2)(NO)[C@@H]1B(O)O: 4.9
NN[C@H]1CO[C@](CC2CCCCC2)(NO)[C@H]1B(O)O: 7.0

C8H12O4 (±0.5 kcal/mol):

COC(=O)/C=C(\O)CCC(C)=O: 0.0
O=C(O)CCC(=O)/C=C\CCO: 7.2
COC/C=C/C(=O)COC(C)=O: 29.0

C5H5F (±0.16 kcal/mol):

C#CC/C=C/F: 0.0
C#CC/C=C\F: 0.0

C7H9NO3 (±0.2 kcal/mol):

COC(=O)/C=C\[C@H](O)CC#N: 0.0
COC(=O)/C=C/[C@H](O)CC#N: 0.3

C6H13NOS (±0.19 kcal/mol):

CS[C@H]1C[C@H](CN)CO1: 0.0
CS[C@H]1C[C@@H](CN)CO1: 0.3

C5H9FO3S (±0.2 kcal/mol):

CCO[C@]1(O)C[C@H](F)SO1: 0.0
CCO[C@]1(O)C[C@@H](F)SO1: 0.5

C10H10N4O2S (±0.3 kcal/mol):

CN(c1cncc(S/C=N\O)c1)c1ccno1: 0.0
CN(c1cncc(S/C=N/O)c1)c1ccno1: 1.8

C15H17NO (±0.3 kcal/mol):

C=C[C@H](N/C=C\C#CC)c1ccc(OC)cc1: 0.0
C=C[C@H](N/C=C/C#CC)c1ccc(OC)cc1: 1.5